# Calculated effects of one substituent (isolated molecules, 298.15 K, machine-learned potential, ±0.5 kcal/mol)

## Bond dissociation enthalpy

{"substituent": "ethynyl", "molecule": "C#Cc1ncccc1C", "product": "C#Cc1n[c]ccc1C + [H]", "bond_dissociation_enthalpy_kcal_per_mol": 107.6}
{"substituent": "methoxy", "molecule": "COc1ncccc1C", "product": "COc1n[c]ccc1C + [H]", "bond_dissociation_enthalpy_kcal_per_mol": 108.3}
{"substituent": "methylsulfonyl", "molecule": "Cc1cccnc1S(C)(=O)=O", "product": "Cc1cc[c]nc1S(C)(=O)=O + [H]", "bond_dissociation_enthalpy_kcal_per_mol": 109.1}
{"substituent": "acetoxy", "molecule": "CC(=O)Oc1ncccc1C", "product": "CC(=O)Oc1n[c]ccc1C + [H]", "bond_dissociation_enthalpy_kcal_per_mol": 108.7}
{"substituent": "methylperoxy", "molecule": "COOc1ncccc1C", "product": "COOc1n[c]ccc1C + [H]", "bond_dissociation_enthalpy_kcal_per_mol": 108.5}
{"substituent": "fluoro", "molecule": "Cc1cccnc1F", "product": "Cc1cc[c]nc1F + [H]", "bond_dissociation_enthalpy_kcal_per_mol": 109.1}
{"substituent": "methylthio", "molecule": "CSc1ncccc1C", "product": "CSc1n[c]ccc1C + [H]", "bond_dissociation_enthalpy_kcal_per_mol": 107.9}
{"substituent": "acetamido", "molecule": "CC(=O)Nc1ncccc1C", "product": "CC(=O)Nc1n[c]ccc1C + [H]", "bond_dissociation_enthalpy_kcal_per_mol": 108.2}

{"substituent": "phenyl", "molecule": "BrCCCc1ccccc1", "product": "BrCC[CH]c1ccccc1 + [H]", "bond_dissociation_enthalpy_kcal_per_mol": 88.9}
{"substituent": "4-cyanophenyl", "molecule": "N#Cc1ccc(CCCBr)cc1", "product": "N#Cc1ccc([CH]CCBr)cc1 + [H]", "bond_dissociation_enthalpy_kcal_per_mol": 89.0}
{"substituent": "difluoromethyl", "molecule": "FC(F)CCCBr", "product": "FC(F)[CH]CCBr + [H]", "bond_dissociation_enthalpy_kcal_per_mol": 101.5}
{"substituent": "carboxymethyl", "molecule": "O=C(O)CCCCBr", "product": "O=C(O)C[CH]CCBr + [H]", "bond_dissociation_enthalpy_kcal_per_mol": 100.2}
{"substituent": "fluoro", "molecule": "FCCCBr", "product": "F[CH]CCBr + [H]", "bond_dissociation_enthalpy_kcal_per_mol": 100.2}
{"substituent": "2-thienyl", "molecule": "BrCCCc1cccs1", "product": "BrCC[CH]c1cccs1 + [H]", "bond_dissociation_enthalpy_kcal_per_mol": 86.2}
{"substituent": "4-(trifluoromethyl)phenyl", "molecule": "FC(F)(F)c1ccc(CCCBr)cc1", "product": "FC(F)(F)c1ccc([CH]CCBr)cc1 + [H]", "bond_dissociation_enthalpy_kcal_per_mol": 89.6}
{"substituent": "dimethylphosphino", "molecule": "CP(C)CCCBr", "product": "CP(C)[CH]CCBr + [H]", "bond_dissociation_enthalpy_kcal_per_mol": 95.2}

## Hydrogenation of the C=O bond with [H][H]

{"substituent": "cyclopropyl", "molecule": "N#CCC(C=O)CC1CC1", "product": "N#CCC(CO)CC1CC1", "reaction_enthalpy_kcal_per_mol": -17.6}
{"substituent": "dihydroxyboryl", "molecule": "N#CCC(C=O)CB(O)O", "product": "N#CCC(CO)CB(O)O", "reaction_enthalpy_kcal_per_mol": -18.1}
{"substituent": "phenyl", "molecule": "N#CCC(C=O)Cc1ccccc1", "product": "N#CCC(CO)Cc1ccccc1", "reaction_enthalpy_kcal_per_mol": -18.9}
{"substituent": "trifluoromethoxy", "molecule": "N#CCC(C=O)COC(F)(F)F", "product": "N#CCC(CO)COC(F)(F)F", "reaction_enthalpy_kcal_per_mol": -19.5}
{"substituent": "4-(trifluoromethyl)phenyl", "molecule": "N#CCC(C=O)Cc1ccc(C(F)(F)F)cc1", "product": "N#CCC(CO)Cc1ccc(C(F)(F)F)cc1", "reaction_enthalpy_kcal_per_mol": -19.3}
{"substituent": "H", "molecule": "CC(C=O)CC#N", "product": "CC(CO)CC#N", "reaction_enthalpy_kcal_per_mol": -18.5}
{"substituent": "trimethylsilyl", "molecule": "C[Si](C)(C)CC(C=O)CC#N", "product": "C[Si](C)(C)CC(CO)CC#N", "reaction_enthalpy_kcal_per_mol": -18.8}